Calculated positions (Å) and forces (eV/Å, ±0.009), distorted molecules. Atoms in the order of the SMILES, hydrogens last

**CO[C@@H](CCF)N=O**

Energy above the relaxed shape: 11.36 eV

atom,x (Å),y (Å),z (Å),Fx (eV/Å),Fy (eV/Å),Fz (eV/Å)
C1,1.10,0.22,-1.86,-22.57,-21.43,-4.69
O2,0.73,-0.36,-0.64,2.21,-3.10,-2.41
C3,0.44,0.36,0.35,-6.15,8.51,1.25
C4,-0.34,-0.31,1.47,0.00,-2.70,-2.70
C5,-1.71,-1.14,1.14,14.08,19.58,-21.24
F6,-2.47,0.21,0.45,0.70,-3.68,2.12
N7,1.40,1.44,1.01,4.08,-5.06,-3.43
O8,2.56,1.00,0.53,-3.28,2.78,2.17
H9,0.12,0.67,-2.46,1.80,-0.43,2.17
H10,1.63,0.79,-1.87,19.54,19.53,0.10
H11,1.13,-0.69,-2.68,1.19,2.22,2.44
H12,-0.32,1.42,-0.18,1.49,-2.35,1.34
H13,-0.64,0.49,2.07,0.37,0.52,1.95
H14,0.57,-0.97,1.54,-1.19,-0.34,2.35
H15,-2.04,-1.60,1.68,-12.53,-13.99,19.79
H16,-1.59,-1.77,0.29,0.26,-0.05,-1.22

**COC[C@@H](O)C(=O)CCO**

Energy above the relaxed shape: 5.05 eV

atom,x (Å),y (Å),z (Å),Fx (eV/Å),Fy (eV/Å),Fz (eV/Å)
C1,0.15,-1.05,2.27,-0.83,-3.65,-1.66
O2,-0.65,-0.48,1.21,1.35,-24.67,2.52
C3,-0.66,0.63,1.19,-2.95,25.12,-5.50
C4,0.56,1.32,0.45,-2.40,2.52,0.55
O5,1.64,1.46,1.31,-4.09,2.21,2.62
C6,0.81,0.48,-0.71,3.17,-0.36,0.08
O7,1.93,-0.04,-0.80,-0.53,-0.39,0.18
C8,-0.08,0.38,-1.85,0.05,2.81,-5.30
C9,-0.59,-0.90,-2.34,-0.45,-2.00,5.11
O10,-1.68,-1.19,-1.25,0.98,-0.38,-1.72
H11,-0.19,-2.12,2.35,-0.06,1.28,0.26
H12,-0.03,-0.50,3.13,-0.03,0.87,1.47
H13,1.16,-1.17,1.98,0.82,0.74,-0.09
H14,-0.89,1.22,2.03,0.07,0.67,2.07
H15,-1.59,0.96,0.49,1.50,-0.11,0.97
H16,0.27,2.38,0.03,0.11,-1.66,0.72
H17,2.30,1.08,0.89,5.09,-2.68,-2.69
H18,-0.92,1.04,-1.96,0.01,0.79,0.88
H19,0.63,0.69,-2.75,-0.98,-0.10,1.62
H20,0.25,-1.53,-2.10,-0.13,-1.19,-0.73
H21,-0.95,-0.99,-3.34,-0.51,0.20,-0.04
H22,-1.24,-1.20,-0.36,-0.18,-0.05,-1.31

**C/C=C(\O)CC=O**

Energy above the relaxed shape: 7.45 eV

atom,x (Å),y (Å),z (Å),Fx (eV/Å),Fy (eV/Å),Fz (eV/Å)
C1,-2.03,0.95,1.18,1.09,-5.38,-8.82
C2,-0.66,0.91,0.35,-18.07,33.56,15.61
C3,-0.23,0.05,-0.06,17.82,-35.45,-16.59
O4,-0.65,-1.30,0.14,-0.09,-1.54,0.43
C5,0.90,-0.02,-1.03,6.58,-0.67,-1.51
C6,2.21,-1.09,-0.67,-2.88,3.89,1.00
O7,1.95,-1.95,0.11,1.48,-2.07,0.39
H8,-2.34,-0.08,1.32,-0.06,0.01,0.42
H9,-2.72,1.47,0.59,-0.99,0.57,-0.83
H10,-1.83,1.44,1.92,1.74,5.18,8.87
H11,-0.20,1.87,0.03,-0.78,-0.38,0.52
H12,0.07,-2.04,0.17,-1.30,2.95,-0.18
H13,1.03,-0.46,-2.05,-2.25,0.56,0.18
H14,1.62,0.85,-1.16,-1.59,-0.14,0.47
H15,3.22,-0.68,-1.01,-0.68,-1.09,0.05

**CCN (ethylamine)**

Energy above the relaxed shape: 0.84 eV

atom,x (Å),y (Å),z (Å),Fx (eV/Å),Fy (eV/Å),Fz (eV/Å)
C1,0.16,0.19,-1.07,0.02,3.10,0.33
C2,0.15,-0.51,0.27,-8.39,1.91,-2.52
N3,-0.05,0.41,1.33,-0.49,1.83,-0.05
H4,0.26,-0.45,-1.88,0.13,-1.47,-1.26
H5,-0.75,0.85,-1.32,1.16,-1.09,0.86
H6,1.03,0.86,-1.11,-0.31,-0.06,-0.03
H7,0.93,-1.06,0.37,4.96,-3.57,0.90
H8,-0.84,-1.16,0.13,2.04,0.28,0.59
H9,-0.14,-0.07,2.20,-0.36,0.04,0.51
H10,-0.90,0.99,1.12,1.23,-0.98,0.67

**O=C[C@@H]1C(=O)OC[C@H]1F**

Energy above the relaxed shape: 7.60 eV

atom,x (Å),y (Å),z (Å),Fx (eV/Å),Fy (eV/Å),Fz (eV/Å)
O1,-1.44,0.71,1.60,1.06,11.84,7.11
C2,-1.50,-0.25,1.08,-1.22,-9.12,-6.49
C3,-0.86,-0.51,-0.26,17.24,6.53,13.39
C4,0.26,-1.45,0.08,2.31,8.03,-3.45
O5,0.16,-2.54,0.13,-0.56,-10.66,1.70
O6,1.61,-0.83,-0.05,-3.36,0.69,-0.22
C7,1.28,0.57,-0.39,10.67,-2.25,10.84
C8,0.04,0.74,-0.68,-11.98,1.76,3.66
F9,-0.07,0.85,-1.90,-1.43,0.95,-9.48
H10,-2.18,-1.00,1.39,-0.82,-1.80,0.60
H11,-1.50,-0.69,-0.77,-13.58,-4.93,-12.47
H12,2.16,0.93,-0.82,0.64,1.09,-1.47
H13,1.38,1.23,0.98,-0.05,-1.50,-3.39
H14,-0.50,1.62,-0.20,1.07,-0.62,-0.33

**NC[C@@H]1C(=O)NC(=O)[C@H]1F**

Energy above the relaxed shape: 0.74 eV

atom,x (Å),y (Å),z (Å),Fx (eV/Å),Fy (eV/Å),Fz (eV/Å)
N1,2.01,-0.34,-0.46,0.25,2.02,4.51
C2,1.06,0.34,-1.24,-3.01,-2.92,0.19
C3,-0.35,0.36,-0.52,1.40,1.37,-0.36
C4,-0.24,1.06,0.83,-1.01,-2.80,-1.11
O5,0.41,1.97,1.12,2.51,3.74,0.63
N6,-0.98,0.36,1.72,-1.32,-0.93,0.72
C7,-1.61,-0.77,1.15,1.19,1.09,0.94
O8,-2.41,-1.44,1.70,-1.19,-0.96,0.45
C9,-0.95,-0.97,-0.19,0.35,0.70,-0.19
F10,-1.85,-1.36,-1.11,-1.17,-0.59,-1.05
H11,2.78,-0.68,-0.94,1.46,-0.51,-1.05
H12,2.38,0.36,0.32,-0.86,-2.11,-2.21
H13,1.33,1.26,-1.55,0.77,3.57,-0.78
H14,0.88,-0.22,-2.15,0.04,-0.33,-0.31
H15,-1.04,1.01,-1.09,0.09,-0.54,-0.08
H16,-1.13,0.70,2.67,-0.02,-0.40,-0.62
H17,-0.19,-1.72,-0.13,0.51,-0.40,0.33